Bonds broken and formed (computed, isolated molecules, 298.15 K, bond dissociation enthalpies in kcal/mol, ±0.6 kcal/mol):

CP(C)C(O)=CC(=O)Cc1ccccc1 + chlorine, ClCl → chlorobenzene, Clc1ccccc1 + CP(C)C(O)=CC(=O)CCl: ΔH -18.2 kcal/mol
  broken: C-C in CP(C)C(O)=CC(=O)Cc1ccccc1 97.0, Cl-Cl in chlorine, ClCl 57.8
  formed: C-Cl in chlorobenzene, Clc1ccccc1 96.9, C-Cl in CP(C)C(O)=CC(=O)CCl 76.1

CC(=O)C(=O)CCC#N + water, O → CC(=O)C(=O)CCO + hydrogen cyanide, C#N: ΔH 16.8 kcal/mol
  broken: C-C in CC(=O)C(=O)CCC#N 119.9, O-H in water, O 118.6
  formed: C-O in CC(=O)C(=O)CCO 95.4, C-H in hydrogen cyanide, C#N 126.3